# Enthalpies of homolysis of C[Si](C)(C)CC#CC=O (calculated, gas phase, 298.15 K, machine-learned potential, ±0.5 kcal/mol)

bond	radicals formed	enthalpy of homolysis (kcal/mol)
C-Si	C[Si](C)C + [CH2]C#CC=O	82.1
C-H	C[Si](C)(C)CC#C[C]=O + hydrogen atom, [H]	87.2
C-H	C[Si](C)(C)[CH]C#CC=O + hydrogen atom, [H]	88.0
C-Si	methyl radical, [CH3] + C[Si](C)CC#CC=O	93.1
C-H	[CH2][Si](C)(C)CC#CC=O + hydrogen atom, [H]	101.3
C-C	[C]#CC[Si](C)(C)C + formyl radical, [CH]=O	113.6
C-C	[CH2][Si](C)(C)C + [C]#CC=O	127.3